Computed conformers (gas phase, atoms numbered as in the SMILES, hydrogens last, machine-learned potential, ±0.1 kcal/mol)

CC(=O)O/C=C/C=C\C=C\P(C)C:

conformer	shape	relative energy (kcal/mol)
1	C1-C2-O4-C5 -179°; C2-O4-C5-C6 -178°; C5-C6-C7-C8 -179°; C7-C8-C9-C10 180°; C9-C10-P11-C12 -131°	0.00
2	C1-C2-O4-C5 -180°; C2-O4-C5-C6 -179°; C5-C6-C7-C8 -180°; C7-C8-C9-C10 179°; C9-C10-P11-C12 -45°	3.29
3	C1-C2-O4-C5 -179°; C2-O4-C5-C6 -1°; C5-C6-C7-C8 -180°; C7-C8-C9-C10 -180°; C9-C10-P11-C12 130°	3.32

C=CO[C@H](/C=C/C(C)=O)C(=O)OC:

conformer	shape	relative energy (kcal/mol)
1	C1-C2-O3-C4 0°; C2-O3-C4-C5 -173°; O3-C4-C5-C6 141°; C5-C6-C7-C8 179°; O3-C4-C10-O11 -145°	0.00
2	C1-C2-O3-C4 1°; C2-O3-C4-C5 -171°; O3-C4-C5-C6 135°; C5-C6-C7-C8 177°; O3-C4-C10-O11 32°	0.53
3	C1-C2-O3-C4 8°; C2-O3-C4-C5 -83°; O3-C4-C5-C6 -7°; C5-C6-C7-C8 -180°; O3-C4-C10-O11 13°	0.61
4	C1-C2-O3-C4 7°; C2-O3-C4-C5 -85°; O3-C4-C5-C6 0°; C5-C6-C7-C8 0°; O3-C4-C10-O11 -174°	0.78
5	C1-C2-O3-C4 6°; C2-O3-C4-C5 -82°; O3-C4-C5-C6 -8°; C5-C6-C7-C8 -1°; O3-C4-C10-O11 9°	0.88

C=C[C@H]1N[C@H]2[C@@H](C(C)C)CCC[C@]2(N(C)[C@@H]2C[C@@H]2C(=C)N)S1:

conformer	shape	relative energy (kcal/mol)
1	C1-C2-C3-N4 126°; C5-C6-C7-C8 162°; C12-C13-N14-C15 174°; C13-N14-C16-C17 176°; C17-C18-C19-C20 -7°; N4 on C5 equatorial; C7 on C6 axial; N14 on C13 axial; S22 on C13 equatorial	0.00
2	C1-C2-C3-N4 126°; C5-C6-C7-C8 -136°; C12-C13-N14-C15 174°; C13-N14-C16-C17 173°; C17-C18-C19-C20 148°; hydrogen bond N21-H···N14 2.24 Å	1.81
3	C1-C2-C3-N4 123°; C5-C6-C7-C8 56°; C12-C13-N14-C15 -177°; C13-N14-C16-C17 175°; C17-C18-C19-C20 153°; hydrogen bond N21-H···N14 2.28 Å	5.80
4	C1-C2-C3-N4 8°; C5-C6-C7-C8 91°; C12-C13-N14-C15 170°; C13-N14-C16-C17 -47°; C17-C18-C19-C20 4°; N4 on C5 equatorial; C7 on C6 axial; N14 on C13 axial; S22 on C13 equatorial	6.04
5	C1-C2-C3-N4 8°; C5-C6-C7-C8 161°; C12-C13-N14-C15 174°; C13-N14-C16-C17 -66°; C17-C18-C19-C20 -12°; N4 on C5 equatorial; C7 on C6 axial; N14 on C13 axial; S22 on C13 equatorial	7.34

C=C[C@H]1N[C@@H]2[C@H](C(C)C)CCC[C@]2(N(C)[C@H]2C[C@H]2C(=C)N)S1:

conformer	shape	relative energy (kcal/mol)
1	C1-C2-C3-N4 127°; C5-C6-C7-C8 54°; C12-C13-N14-C15 -59°; C13-N14-C16-C17 -168°; C17-C18-C19-C20 -143°; hydrogen bond N21-H···N14 2.13 Å	0.00
2	C1-C2-C3-N4 13°; C5-C6-C7-C8 -72°; C12-C13-N14-C15 -173°; C13-N14-C16-C17 89°; C17-C18-C19-C20 -147°; hydrogen bond N21-H···N14 2.13 Å	0.38
3	C1-C2-C3-N4 130°; C5-C6-C7-C8 63°; C12-C13-N14-C15 -175°; C13-N14-C16-C17 89°; C17-C18-C19-C20 -146°; hydrogen bond N21-H···N14 2.13 Å	1.74
4	C1-C2-C3-N4 -118°; C5-C6-C7-C8 146°; C12-C13-N14-C15 -59°; C13-N14-C16-C17 -168°; C17-C18-C19-C20 -145°; hydrogen bond N21-H···N14 2.11 Å	2.54